Computed enthalpies of isomers (gas phase, 298.15 K)

**C13H17NS (±0.2 kcal/mol)**

isomer: enthalpy above the lowest of these (kcal/mol)
- C=C[C@@H](CC)S/C=C\c1ccc(N)cc1: 0.6
- C=C[C@@H](CC)S/C=C/c1ccc(N)cc1: 0.0

**C14H25BrClN3O (±0.3 kcal/mol)**

- C[C@@H](C/C=N/O)N(N)[C@]12CC[C@@H](Br)C[C@@H]1CCC[C@H]2Cl: 3.8
- C[C@@H](C/C=N\O)N(N)[C@@]12CC[C@@H](Br)C[C@H]1CCC[C@H]2Cl: 4.5
- C[C@@H](C/C=N/O)N(N)[C@]12CC[C@@H](Br)C[C@H]1CCC[C@@H]2Cl: 3.0
- C[C@@H](C/C=N/O)N(N)[C@]12CC[C@H](Br)C[C@H]1CCC[C@H]2Cl: 0.0

**C18H21BrN4O (±1 kcal/mol)**

- C=Cc1cccc(NC(=O)c2cc(CN)cc(Br)c2N(C)CN)c1: 14.6
- CC(=O)N[C@@H]1[C@@H]2CCN[C@]2(Br)[C@H]1CCc1cccc2nccnc12: 0.0